Conformers (computed, isolated molecules, atoms numbered as in the SMILES, hydrogens last, ±0.1 kcal/mol):

CC(=O)O[C@@H]1CO[C@@H](OC(C)=O)C1:

conformer  shape                                                                        relative energy (kcal/mol)
1          C1-C2-O4-C5 -178°; C2-O4-C5-C6 -77°; O7-C8-O9-C10 -164°; C8-O9-C10-C11 177°  0.00
2          C1-C2-O4-C5 -180°; C2-O4-C5-C6 -171°; O7-C8-O9-C10 -83°; C8-O9-C10-C11 175°  0.18
3          C1-C2-O4-C5 179°; C2-O4-C5-C6 -171°; O7-C8-O9-C10 -84°; C8-O9-C10-C11 175°   0.18
4          C1-C2-O4-C5 179°; C2-O4-C5-C6 -168°; O7-C8-O9-C10 62°; C8-O9-C10-C11 -175°   1.32

CC(C)(C)[C@@H]1C[C@@H](C#N)CO1:

conformer  shape              relative energy (kcal/mol)
1          C1-C2-C5-C6 -64°   0.00
2          C1-C2-C5-C6 -179°  0.76

CC(C)(C)[C@@H]1C[C@@H](C2CC2)CO1:

conformer  shape                               relative energy (kcal/mol)
1          C1-C2-C5-C6 55°; C6-C7-C8-C9 -86°   0.00
2          C1-C2-C5-C6 -59°; C6-C7-C8-C9 -88°  0.17
3          C1-C2-C5-C6 -178°; C6-C7-C8-C9 88°  0.64
4          C1-C2-C5-C6 -65°; C6-C7-C8-C9 43°   1.06
5          C1-C2-C5-C6 -66°; C6-C7-C8-C9 144°  1.44

CC(C)(C)[C@@H]1C[C@H](C2CC2)CO1:

conformer  shape                                 relative energy (kcal/mol)
1          C1-C2-C5-C6 -60°; C6-C7-C8-C9 89°     0.00
2          C1-C2-C5-C6 63°; C6-C7-C8-C9 29°      0.90
3          C1-C2-C5-C6 -179°; C6-C7-C8-C9 -144°  1.32

CC(C)(C)[C@@H]1C[C@@H](Cl)CO1:

conformer  shape             relative energy (kcal/mol)
1          C1-C2-C5-C6 -61°  0.00
2          C1-C2-C5-C6 -66°  0.21

CC(C)(C)[C@@H]1C[C@H](Cl)CO1:

conformer  shape             relative energy (kcal/mol)
1          C1-C2-C5-C6 -62°  0.00
2          C1-C2-C5-C6 -59°  0.03